Deprotonation enthalpies of O=CN1CCOC(C(=O)O)C1 (calculated, gas phase, 298.15 K, ±0.5 kcal/mol)

ion formed	atom	deprotonation enthalpy (kcal/mol)
O=CN1CCOC(C(=O)[O-])C1	O	332.8
O=CN1CCO[C-](C(=O)O)C1	C	358.4